# Conformers, computed (isolated molecules, atoms numbered as in the SMILES, hydrogens last, ±0.1 kcal/mol)

## NC(=O)CC[C@@]12C[C@@]3(NO)CCS[C@]31N[C@@H](F)O2

conformer  shape                                                                                                                         relative energy (kcal/mol)
1          H19-N1-C2-O3 11°; N1-C2-C4-C5 135°; C2-C4-C5-C6 -86°; C4-C5-C6-C7 177°; C7-C8-N9-O10 -165°                                    0.00
2          H19-N1-C2-O3 -4°; N1-C2-C4-C5 148°; C2-C4-C5-C6 -77°; C4-C5-C6-C7 72°; C7-C8-N9-O10 -165°                                     1.32
3          H19-N1-C2-O3 -176°; N1-C2-C4-C5 -140°; C2-C4-C5-C6 -169°; C4-C5-C6-C7 72°; C7-C8-N9-O10 55°                                   1.95
4          H19-N1-C2-O3 158°; N1-C2-C4-C5 135°; C2-C4-C5-C6 -87°; C4-C5-C6-C7 177°; C7-C8-N9-O10 -30°; hydrogen bond O10-H···N15 2.13 Å  2.88
5          H19-N1-C2-O3 156°; N1-C2-C4-C5 46°; C2-C4-C5-C6 67°; C4-C5-C6-C7 65°; C7-C8-N9-O10 -162°; hydrogen bond O10-H···N15 2.10 Å    3.25

## NC(=O)CC[C@@]12C[C@@]3(NO)CCS[C@]31N[C@H](F)O2

conformer  shape                                                                                         relative energy (kcal/mol)
1          H19-N1-C2-O3 8°; N1-C2-C4-C5 141°; C2-C4-C5-C6 -82°; C4-C5-C6-C7 -177°; C7-C8-N9-O10 -159°    0.00
2          H19-N1-C2-O3 179°; N1-C2-C4-C5 -138°; C2-C4-C5-C6 -169°; C4-C5-C6-C7 71°; C7-C8-N9-O10 -158°  0.34
3          H19-N1-C2-O3 12°; N1-C2-C4-C5 102°; C2-C4-C5-C6 63°; C4-C5-C6-C7 170°; C7-C8-N9-O10 -173°     1.46
4          H19-N1-C2-O3 -170°; N1-C2-C4-C5 -178°; C2-C4-C5-C6 175°; C4-C5-C6-C7 -176°; C7-C8-N9-O10 70°  1.89

## NC(=O)CCCS(=O)(=O)c1nc(C(F)(F)F)c(C(F)F)s1

conformer  shape                                                                                                                    relative energy (kcal/mol)
1          H22-N1-C2-O3 -6°; N1-C2-C4-C5 -113°; C2-C4-C5-C6 55°; C4-C5-C6-S7 65°; C5-C6-S7-O8 -53°; hydrogen bond N1-H···O8 2.27 Å  0.00
2          H22-N1-C2-O3 8°; N1-C2-C4-C5 127°; C2-C4-C5-C6 -57°; C4-C5-C6-S7 -60°; C5-C6-S7-O8 -168°                                 0.16
3          H22-N1-C2-O3 -9°; N1-C2-C4-C5 -147°; C2-C4-C5-C6 57°; C4-C5-C6-S7 59°; C5-C6-S7-O8 54°                                   0.30
4          H22-N1-C2-O3 -164°; N1-C2-C4-C5 179°; C2-C4-C5-C6 59°; C4-C5-C6-S7 63°; C5-C6-S7-O8 157°                                 1.83
5          H22-N1-C2-O3 6°; N1-C2-C4-C5 -175°; C2-C4-C5-C6 66°; C4-C5-C6-S7 175°; C5-C6-S7-O8 68°                                   2.45

## NC(=O)CCCc1cccc(Cl)n1

conformer  shape                                                                                                                      relative energy (kcal/mol)
1          H14-N1-C2-O3 -164°; N1-C2-C4-C5 -101°; C2-C4-C5-C6 65°; C4-C5-C6-C7 64°; C5-C6-C7-C8 94°; hydrogen bond N1-H···N13 2.18 Å  0.00
2          H14-N1-C2-O3 -157°; N1-C2-C4-C5 -152°; C2-C4-C5-C6 82°; C4-C5-C6-C7 -59°; C5-C6-C7-C8 -90°                                 1.58
3          H14-N1-C2-O3 -1°; N1-C2-C4-C5 -93°; C2-C4-C5-C6 -62°; C4-C5-C6-C7 -64°; C5-C6-C7-C8 105°                                   2.33
4          H14-N1-C2-O3 -9°; N1-C2-C4-C5 154°; C2-C4-C5-C6 -62°; C4-C5-C6-C7 -57°; C5-C6-C7-C8 122°                                   2.52

## NC(=O)CCOC1CCCCC1

conformer  shape                                                                                                                                            relative energy (kcal/mol)
1          H13-N1-C2-O3 -176°; N1-C2-C4-C5 38°; C2-C4-C5-O6 -71°; C4-C5-O6-C7 -174°; C5-O6-C7-C8 164°; O6 on C7 equatorial; hydrogen bond N1-H···O6 2.04 Å  0.00
2          H13-N1-C2-O3 175°; N1-C2-C4-C5 -39°; C2-C4-C5-O6 71°; C4-C5-O6-C7 -174°; C5-O6-C7-C8 162°; O6 on C7 equatorial; hydrogen bond N1-H···O6 2.04 Å   0.02
3          H13-N1-C2-O3 -12°; N1-C2-C4-C5 -110°; C2-C4-C5-O6 64°; C4-C5-O6-C7 -168°; C5-O6-C7-C8 -161°; O6 on C7 axial                                      0.98
4          H13-N1-C2-O3 179°; N1-C2-C4-C5 -43°; C2-C4-C5-O6 73°; C4-C5-O6-C7 -172°; C5-O6-C7-C8 73°; O6 on C7 equatorial; hydrogen bond N1-H···O6 2.06 Å    2.01
5          H13-N1-C2-O3 -175°; N1-C2-C4-C5 180°; C2-C4-C5-O6 -179°; C4-C5-O6-C7 178°; C5-O6-C7-C8 76°; O6 on C7 equatorial                                  2.19

## NC(=O)CCOc1ccccc1N

conformer  shape                                                                                                                      relative energy (kcal/mol)
1          H14-N1-C2-O3 -179°; N1-C2-C4-C5 -43°; C2-C4-C5-O6 72°; C4-C5-O6-C7 -171°; C5-O6-C7-C8 -10°                                 0.00
2          H14-N1-C2-O3 169°; N1-C2-C4-C5 147°; C2-C4-C5-O6 -64°; C4-C5-O6-C7 170°; C5-O6-C7-C8 90°; hydrogen bond N13-H···O3 2.06 Å  0.13
3          H14-N1-C2-O3 -161°; N1-C2-C4-C5 -96°; C2-C4-C5-O6 75°; C4-C5-O6-C7 69°; C5-O6-C7-C8 48°                                    0.43
4          H14-N1-C2-O3 172°; N1-C2-C4-C5 130°; C2-C4-C5-O6 -66°; C4-C5-O6-C7 178°; C5-O6-C7-C8 5°                                    1.20
5          H14-N1-C2-O3 -174°; N1-C2-C4-C5 -177°; C2-C4-C5-O6 179°; C4-C5-O6-C7 -179°; C5-O6-C7-C8 -1°                                1.68